Reaction energies (computed, isolated molecules, 298.15 K, from a machine-learned potential, ±3 kJ/mol)

reaction,type,ΔH (kJ/mol)
Cc1ncc(C(F)(F)F)cn1 + ClCl (chlorine) → Cc1ncc(C(F)(F)F)c(Cl)n1 + Cl (hydrogen chloride),chlorination of the aromatic ring,-119
Cc1ncc(C(F)(F)F)cn1 + O[N+](=O)[O-] (nitric acid) → Cc1ncc(C(F)(F)F)c([N+](=O)[O-])n1 + O (water),nitration of the aromatic ring with nitric acid,-89
Cc1ncc(C(F)(F)F)cn1 + C (methane) → Cc1cnc(C)nc1 + FC(F)F (fluoroform),exchange of groups with methane,12
Cc1ncc(C(F)(F)F)cn1 + ClCl (chlorine) → FC(F)(F)c1cnc(CCl)nc1 + Cl (hydrogen chloride),chlorination of a saturated carbon,-102
CCCS(=O)(=O)NCF + ClCl (chlorine) → CCCS(=O)(=O)NC(F)Cl + Cl (hydrogen chloride),chlorination of a saturated carbon,-116
CCCS(=O)(=O)NCF + C (methane) → CC (ethane) + CCS(=O)(=O)NCF,exchange of groups with methane,11
CCCS(=O)(=O)NCF + ClCl (chlorine) → CC(Cl)CS(=O)(=O)NCF + Cl (hydrogen chloride),chlorination of a saturated carbon,-117
CCCS(=O)(=O)NCF + C (methane) → CCC (propane) + CS(=O)(=O)NCF,exchange of groups with methane,16
CC(=O)NC1CS1 + O (water) → CC(=O)O (acetic acid) + NC1CS1,hydrolysis of the C(=O)-N bond,5
CC(=O)NC1CS1 + C (methane) → CC (ethane) + O=CNC1CS1,exchange of groups with methane,38
CC(=O)NC1CS1 + ClCl (chlorine) → CC(=O)NC1SC1Cl + Cl (hydrogen chloride),chlorination of a saturated carbon,-120
CC(=O)NC1CS1 + ClCl (chlorine) → O=C(CCl)NC1CS1 + Cl (hydrogen chloride),chlorination of a saturated carbon,-113
CC(=O)NC1CS1 + OO (hydrogen peroxide) → CC(=O)NC1CS1=O + O (water),oxidation of the sulfur atom with hydrogen peroxide,-214